Deprotonation enthalpies of COC1CCOCN1, calculated (isolated molecules, 298.15 K, machine-learned potential, ±0.02 eV)

ion formed: atom | deprotonation enthalpy (eV)
- COC1CCOC[N-]1: N | 16.371